Computed enthalpies of homolysis (gas phase, 298.15 K, machine-learned potential, ±1.9 kJ/mol):

CC(=O)OCC(=O)S

bond,radicals formed,enthalpy of homolysis (kJ/mol)
C-C,methyl radical ([CH3]) + O=[C]OCC(=O)S,404
C-O,acetyl radical (C[C]=O) + [O]CC(=O)S,415
C-O,CC([O])=O + [CH2]C(=O)S,341
C-C,[CH2]OC(C)=O + O=[C]S,328
C-S,CC(=O)OC[C]=O + sulfanyl radical ([SH]),311
C-H,[CH2]C(=O)OCC(=O)S + hydrogen atom ([H]),415
C-H,CC(=O)O[CH]C(=O)S + hydrogen atom ([H]),378
S-H,CC(=O)OCC(=O)[S] + hydrogen atom ([H]),372

O=[N+]([O-])c1cnco1

bond,radicals formed,enthalpy of homolysis (kJ/mol)
C-H,O=[N+]([O-])c1[c]nco1 + hydrogen atom ([H]),507
C-H,O=[N+]([O-])c1cn[c]o1 + hydrogen atom ([H]),503
C-N,O=[N+][O-] + [c]1cnco1,309